Reaction energies (computed, isolated molecules, 298.15 K, ±3 kJ/mol):

reaction                                                                          type                                             ΔH (kJ/mol)
Clc1ccc(-c2cnco2)cc1 + ClCl -> Clc1ccc(-c2cnc(Cl)o2)cc1 + Cl                      chlorination of the aromatic ring                -107.8
Clc1ccc(-c2cnco2)cc1 + ClCl -> Clc1ccc(-c2ocnc2Cl)cc1 + Cl                        chlorination of the aromatic ring                -111.1
Clc1cnco1 + ClCl -> Clc1ncoc1Cl + Cl                                              chlorination of the aromatic ring                -107.3
Clc1cnco1 + ClCl -> Clc1cnc(Cl)o1 + Cl                                            chlorination of the aromatic ring                -105.5
FC(F)(F)c1cnco1 + O[N+](=O)[O-] -> O=[N+]([O-])c1ncc(C(F)(F)F)o1 + O              nitration of the aromatic ring with nitric acid  -69.0
FC(F)(F)c1cnco1 + ClCl -> FC(F)(F)c1cnc(Cl)o1 + Cl                                chlorination of the aromatic ring                -104.3
FC(F)c1cnco1 + C -> Cc1cnco1 + FCF                                                exchange of groups with methane                  -0.7
FC(F)c1cnco1 + O[N+](=O)[O-] -> O=[N+]([O-])c1ncoc1C(F)F + O                      nitration of the aromatic ring with nitric acid  -98.3
FCc1cnco1 + O[N+](=O)[O-] -> O=[N+]([O-])c1ncc(CF)o1 + O                          nitration of the aromatic ring with nitric acid  -79.3
FCc1cnco1 + ClCl -> FC(Cl)c1cnco1 + Cl                                            chlorination of a saturated carbon               -120.8
N#CCc1cnco1 + C -> CC#N + Cc1cnco1                                                exchange of groups with methane                  -17.8
N#CCc1cnco1 + ClCl -> N#CCc1cnc(Cl)o1 + Cl                                        chlorination of the aromatic ring                -113.4
N#Cc1ccc(-c2cnco2)cc1 + O[N+](=O)[O-] -> N#Cc1ccc(-c2cnc([N+](=O)[O-])o2)cc1 + O  nitration of the aromatic ring with nitric acid  -78.5
N#Cc1ccc(-c2cnco2)cc1 + ClCl -> N#Cc1ccc(-c2cnco2)cc1Cl + Cl                      chlorination of the aromatic ring                -113.0
NC(=O)c1cnco1 + O -> N + O=C(O)c1cnco1                                            hydrolysis of the C(=O)-N bond                   13.7
NC(=O)c1cnco1 + O[N+](=O)[O-] -> NC(=O)c1ocnc1[N+](=O)[O-] + O                    nitration of the aromatic ring with nitric acid  -90.4